Reaction energies, calculated (isolated molecules, 298.15 K, machine-learned potential, ±0.9 kcal/mol)

{"reaction": "CC(C)(C)c1cccc(C(=O)OCF)c1 + O[N+](=O)[O-] = CC(C)(C)c1cc(C(=O)OCF)ccc1[N+](=O)[O-] + O", "type": "nitration of the aromatic ring with nitric acid", "delta_h_kcal_per_mol": -22.6, "gibbs_energy_of_reaction_kcal_per_mol": -21.1}
{"reaction": "CC(C)(C)c1cccc(C(=O)OCN)c1 + C = CC + CC(C)c1cccc(C(=O)OCN)c1", "type": "exchange of groups with methane", "delta_h_kcal_per_mol": 3.9, "gibbs_energy_of_reaction_kcal_per_mol": 2.2}